Effects of one substituent (computed, gas phase, 298.15 K, ±0.5 kcal/mol):

Bond dissociation enthalpy

substituent: molecule, product, bond dissociation enthalpy (kcal/mol)
acetyl: COCOC(=O)C(O)C(C)=O, COCO[C]=O + CC(=O)[CH]O, 71.1
vinyl: C=CC(O)C(=O)OCOC, C=C[CH]O + COCO[C]=O, 73.3
nitro: COCOC(=O)C(O)[N+](=O)[O-], COCO[C]=O + O=[N+]([O-])[CH]O, 75.9
phenyl: COCOC(=O)C(O)c1ccccc1, COCO[C]=O + O[CH]c1ccccc1, 78.0
acetoxy: COCOC(=O)C(O)OC(C)=O, COCO[C]=O + CC(=O)O[CH]O, 86.4
methyl: COCOC(=O)C(C)O, COCO[C]=O + C[CH]O, 89.1
ethyl: CCC(O)C(=O)OCOC, CC[CH]O + COCO[C]=O, 90.3
isopropyl: COCOC(=O)C(O)C(C)C, COCO[C]=O + CC(C)[CH]O, 90.5

hydroxymethyl: Nc1cnc(CO)cn1, Nc1cnc(CO)[c]n1 + [H], 107.3
isopropyl: CC(C)c1cnc(N)cn1, CC(C)c1[c]nc(N)cn1 + [H], 107.4
acetoxy: CC(=O)Oc1cnc(N)cn1, CC(=O)Oc1[c]nc(N)cn1 + [H], 108.3
cyano: N#Cc1cnc(N)cn1, N#Cc1[c]nc(N)cn1 + [H], 108.8
chloro: Nc1cnc(Cl)cn1, Nc1cnc(Cl)[c]n1 + [H], 108.9
methoxycarbonyl: COC(=O)c1cnc(N)cn1, COC(=O)c1[c]nc(N)cn1 + [H], 109.2
carbamoyl: NC(=O)c1cnc(N)cn1, NC(=O)c1[c]nc(N)cn1 + [H], 109.9
carboxy: Nc1cnc(C(=O)O)cn1, Nc1cnc(C(=O)O)[c]n1 + [H], 110.1

Loss of hydrogen from the alcohol

substituent: molecule, product, reaction enthalpy (kcal/mol)
isopropyl: CSCC(O)CC(C)C, CSCC(=O)CC(C)C + [H][H], 14.6
vinyl: C=CCC(O)CSC, C=CCC(=O)CSC + [H][H], 16.0
mercapto: CSCC(O)CS, CSCC(=O)CS + [H][H], 16.2
formyl: CSCC(O)CC=O, CSCC(=O)CC=O + [H][H], 17.2
ethynyl: C#CCC(O)CSC, C#CCC(=O)CSC + [H][H], 17.3
methoxycarbonyl: COC(=O)CC(O)CSC, COC(=O)CC(=O)CSC + [H][H], 17.4
bromo: CSCC(O)CBr, CSCC(=O)CBr + [H][H], 17.6
trifluoromethyl: CSCC(O)CC(F)(F)F, CSCC(=O)CC(F)(F)F + [H][H], 17.7